## Tautomers, computed (gas phase, 298.15 K, from a machine-learned potential, ±0.4 kcal/mol)

tautomer A: tautomer B; ΔH (A to B) (kcal/mol); ΔG (A to B) (kcal/mol)
- CC(=O)NCC=CO: CC(=O)NCCC=O; -5.1; -6.1
- C=C(O)NCCC=O: CC(=O)NCCC=O; -26.9; -27.9
- CC(O)=NCCC=O: CC(=O)NCCC=O; -13.8; -14.4
- C=C(O)NCC=CO: CC(=O)NCCC=O; -32.6; -33.9
- CC(=O)OC(=CO)CN: CC(=O)OC(C=O)CN; -6.0; -6.5
- C=C(O)OC(=CO)CN: CC(=O)OC(C=O)CN; -29.0; -30.7
- C=C(O)OC(C=O)CN: CC(=O)OC(C=O)CN; -24.6; -25.5
- CC(=CO)B(O)O: CC(C=O)B(O)O; -3.5; -4.0
- CC(=CO)C(=O)O: CC(C=O)C(=O)O; 3.7; 2.5
- CC(=CO)C(C)(C)C: CC(C=O)C(C)(C)C; -7.2; -7.2
- CC(=CO)C1CCC1: CC(C=O)C1CCC1; -8.8; -9.2
- CC(=CO)CBr: CC(C=O)CBr; -5.9; -5.5
- CC(=CO)CC#N: CC(C=O)CC#N; -7.7; -7.4
- CC(C=C(N)O)=CO: CC(C=O)CC(N)=O; -25.5; -25.5
- CC(=CO)CC(=N)O: CC(C=O)CC(N)=O; -19.7; -20.1
- CC(C=O)C=C(N)O: CC(C=O)CC(N)=O; -20.7; -21.2
- CC(C=O)CC(=N)O: CC(C=O)CC(N)=O; -12.6; -12.2
- CC(=CO)CCC#N: CC(C=O)CCC#N; -8.3; -7.6
- CC(=CO)CCC(=O)O: CC(C=O)CCC(=O)O; -7.4; -7.0
- CC(C=O)CC=C(O)O: CC(C=O)CCC(=O)O; -20.5; -21.5
- CC(=CO)CC=C(O)O: CC(C=O)CCC(=O)O; -31.4; -31.8